Electron affinities of radicals (calculated, gas phase, 298.15 K, ±0.5 kcal/mol)

{"radical": "CN(C)[C](C#N)CC(F)F", "anion": "CN(C)[C-](C#N)CC(F)F", "electron_affinity_kcal_per_mol": 34.2}
{"radical": "[C]#CCNc1cccc(S)c1", "anion": "[C-]#CCNc1cccc(S)c1", "electron_affinity_kcal_per_mol": 77.7}
{"radical": "C#CC[N]c1cccc(S)c1", "anion": "C#CC[N-]c1cccc(S)c1", "electron_affinity_kcal_per_mol": 47.7}
{"radical": "C#CCNc1cccc([S])c1", "anion": "C#CCNc1cccc([S-])c1", "electron_affinity_kcal_per_mol": 54.6}
{"radical": "[CH2]C(=O)CC(=O)NCC(C)(C)C", "anion": "[CH2-]C(=O)CC(=O)NCC(C)(C)C", "electron_affinity_kcal_per_mol": 59.4}
{"radical": "CC(=O)[CH]C(=O)NCC(C)(C)C", "anion": "CC(=O)[CH-]C(=O)NCC(C)(C)C", "electron_affinity_kcal_per_mol": 65.1}
{"radical": "CC(=O)CC(=O)[N]CC(C)(C)C", "anion": "CC(=O)CC(=O)[N-]CC(C)(C)C", "electron_affinity_kcal_per_mol": 72.3}